Calculated weakest bonds (isolated molecules, 298.15 K, machine-learned potential, ±2 kJ/mol)

molecule	weakest bond	bond dissociation enthalpy (kJ/mol)
CN(C)C1COC(N[N+](=O)[O-])C1	N-N	208.9